Bonds broken and formed, calculated (gas phase, 298.15 K, bond dissociation enthalpies in kJ/mol, from a machine-learned potential, ±1.9 kJ/mol)

CSc1nnsn1 + ammonia (N) -> methylamine (CN) + Sc1nnsn1; broken C-S in CSc1nnsn1 315, N-H in ammonia (N) 449; formed C-N in methylamine (CN) 352, S-H in Sc1nnsn1 365; ΔH 764 - 717 = 47 kJ/mol